Calculated bond dissociation enthalpies (gas phase, 298.15 K, ±2 kJ/mol)

N#CC(CBr)C(N)=O:

| bond | radicals formed | bond dissociation enthalpy (kJ/mol) |
| --- | --- | --- |
| C-Br | [CH2]C(C#N)C(N)=O + [Br] | 294 |
| C-C | N#C[CH]CBr + N[C]=O | 324 |
| C-C | N#C[CH]C(N)=O + [CH2]Br | 328 |
| C-H | N#C[C](CBr)C(N)=O + [H] | 364 |
| C-H | N#CC([CH]Br)C(N)=O + [H] | 421 |
| C-N | N#CC([C]=O)CBr + [NH2] | 434 |
| C-C | [C]#N + NC(=O)[CH]CBr | 462 |
| N-H | N#CC(CBr)C([NH])=O + [H] | 485 |

N#CC(CBr)c1ccc(Cl)cc1:

| bond | radicals formed | bond dissociation enthalpy (kJ/mol) |
| --- | --- | --- |
| C-C | N#C[CH]c1ccc(Cl)cc1 + [CH2]Br | 289 |
| C-Br | [CH2]C(C#N)c1ccc(Cl)cc1 + [Br] | 297 |
| C-H | N#C[C](CBr)c1ccc(Cl)cc1 + [H] | 335 |
| C-C | N#C[CH]CBr + Clc1cc[c]cc1 | 392 |
| C-Cl | N#CC(CBr)c1cc[c]cc1 + [Cl] | 405 |
| C-H | N#CC([CH]Br)c1ccc(Cl)cc1 + [H] | 417 |
| C-C | [C]#N + Clc1ccc([CH]CBr)cc1 | 432 |
| C-H | N#CC(CBr)c1[c]cc(Cl)cc1 + [H] | 473 |
| C-H | N#CC(CBr)c1c[c]c(Cl)cc1 + [H] | 481 |

N#CC(CC(=O)O)B(O)O:

| bond | radicals formed | bond dissociation enthalpy (kJ/mol) |
| --- | --- | --- |
| C-C | N#C[CH]B(O)O + [CH2]C(=O)O | 317 |
| C-H | N#C[C](CC(=O)O)B(O)O + [H] | 378 |
| C-C | [CH2]C(C#N)B(O)O + O=[C]O | 393 |
| C-H | N#CC([CH]C(=O)O)B(O)O + [H] | 396 |
| C-B | N#C[CH]CC(=O)O + O[B]O | 414 |
| C-O | N#CC(C[C]=O)B(O)O + [OH] | 467 |
| O-H | N#CC(CC([O])=O)B(O)O + [H] | 469 |
| C-C | [C]#N + O=C(O)C[CH]B(O)O | 490 |
| O-H | N#CC(CC(=O)O)B([O])O + [H] | 495 |
| B-O | N#CC([B]O)CC(=O)O + [OH] | 637 |

N#CC(CC1CO1)C1CCC1:

| bond | radicals formed | bond dissociation enthalpy (kJ/mol) |
| --- | --- | --- |
| C-C | N#C[CH]C1CCC1 + [CH2]C1CO1 | 332 |
| C-C | N#C[CH]CC1CO1 + [CH]1CCC1 | 353 |
| C-H | N#C[C](CC1CO1)C1CCC1 + [H] | 380 |
| C-C | [CH2]C(C#N)C1CCC1 + [CH]1CO1 | 410 |
| C-H | N#CC([CH]C1CO1)C1CCC1 + [H] | 417 |
| C-H | N#CC(CC1CO1)[C]1CCC1 + [H] | 418 |
| C-H | N#CC(CC1CO1)C1C[CH]C1 + [H] | 420 |
| C-H | N#CC(CC1CO1)C1[CH]CC1 + [H] | 421 |
| C-H | N#CC(C[C]1CO1)C1CCC1 + [H] | 431 |
| C-H | N#CC(CC1[CH]O1)C1CCC1 + [H] | 434 |
| C-C | [C]#N + [CH](CC1CO1)C1CCC1 | 503 |

N#CC(CC=O)C(F)F:

| bond | radicals formed | bond dissociation enthalpy (kJ/mol) |
| --- | --- | --- |
| C-C | N#C[CH]C(F)F + [CH2]C=O | 322 |
| C-C | N#C[CH]CC=O + F[CH]F | 351 |
| C-C | [CH2]C(C#N)C(F)F + [CH]=O | 351 |
| C-H | N#CC(C[C]=O)C(F)F + [H] | 380 |
| C-H | N#CC([CH]C=O)C(F)F + [H] | 392 |
| C-H | N#C[C](CC=O)C(F)F + [H] | 393 |
| C-H | N#CC(CC=O)[C](F)F + [H] | 431 |
| C-C | [C]#N + O=CC[CH]C(F)F | 486 |
| C-F | N#CC([CH]F)CC=O + [F] | 505 |

N#CC(CCl)CC1CO1:

| bond | radicals formed | bond dissociation enthalpy (kJ/mol) |
| --- | --- | --- |
| C-C | N#C[CH]CC1CO1 + [CH2]Cl | 333 |
| C-C | N#C[CH]CCl + [CH2]C1CO1 | 339 |
| C-Cl | [CH2]C(C#N)CC1CO1 + [Cl] | 353 |
| C-H | N#C[C](CCl)CC1CO1 + [H] | 379 |
| C-C | [CH2]C(C#N)CCl + [CH]1CO1 | 410 |
| C-H | N#CC([CH]Cl)CC1CO1 + [H] | 414 |
| C-H | N#CC([CH]C1CO1)CCl + [H] | 418 |
| C-H | N#CC(CCl)C[C]1CO1 + [H] | 432 |
| C-H | N#CC(CCl)CC1[CH]O1 + [H] | 436 |
| C-C | [C]#N + ClC[CH]CC1CO1 | 489 |

N#CC(CCl)OC(F)(F)F:

| bond | radicals formed | bond dissociation enthalpy (kJ/mol) |
| --- | --- | --- |
| C-C | N#C[CH]OC(F)(F)F + [CH2]Cl | 329 |
| C-Cl | [CH2]C(C#N)OC(F)(F)F + [Cl] | 351 |
| C-O | N#C[CH]CCl + [O]C(F)(F)F | 353 |
| C-H | N#C[C](CCl)OC(F)(F)F + [H] | 380 |
| C-H | N#CC([CH]Cl)OC(F)(F)F + [H] | 413 |
| C-O | N#CC([O])CCl + F[C](F)F | 435 |
| C-C | [C]#N + FC(F)(F)O[CH]CCl | 458 |
| C-F | N#CC(CCl)O[C](F)F + [F] | 534 |

N#CC(CCl)c1ccc(Cl)cc1:

| bond | radicals formed | bond dissociation enthalpy (kJ/mol) |
| --- | --- | --- |
| C-C | N#C[CH]c1ccc(Cl)cc1 + [CH2]Cl | 285 |
| C-H | N#C[C](CCl)c1ccc(Cl)cc1 + [H] | 340 |
| C-Cl | [CH2]C(C#N)c1ccc(Cl)cc1 + [Cl] | 354 |
| C-C | N#C[CH]CCl + Clc1cc[c]cc1 | 398 |
| C-Cl | N#CC(CCl)c1cc[c]cc1 + [Cl] | 405 |
| C-H | N#CC([CH]Cl)c1ccc(Cl)cc1 + [H] | 413 |
| C-C | [C]#N + ClC[CH]c1ccc(Cl)cc1 | 438 |
| C-H | N#CC(CCl)c1[c]cc(Cl)cc1 + [H] | 473 |
| C-H | N#CC(CCl)c1c[c]c(Cl)cc1 + [H] | 481 |